**Geometry (calculated, isolated molecules, Å, at the energy minimum)**

24
C11H8F4O
C -2.68 1.18 -1.64
H -2.48 -1.14 0.12
H -3.04 2.64 -0.26
C 0.06 -1.32 -0.48
F 4.05 0.66 -0.98
C 0.39 0.29 1.28
H -2.89 1.79 -2.51
C 1.42 -1.32 -0.75
H 1.82 -1.94 -1.53
C 3.73 -0.45 -0.30
C -0.47 -0.52 0.54
C 2.27 -0.51 -0.00
H -2.12 -0.95 1.84
C -1.95 -0.53 0.85
F -2.35 -0.07 -1.98
H -0.60 -1.95 -1.06
C -2.75 1.61 -0.39
F 4.47 -0.44 0.82
F 4.14 -1.49 -1.04
H -0.01 0.91 2.07
C 1.75 0.30 1.01
H 2.42 0.92 1.60
O -2.70 1.45 1.93
C -2.50 0.88 0.87

Structure: O=C(/C=C\F)Cc1ccc(C(F)(F)F)cc1